Deprotonation enthalpies of FC1CC1(S)SCBr (computed, gas phase, 298.15 K, from a machine-learned potential, ±1.9 kJ/mol)

ion formed        atom  deprotonation enthalpy (kJ/mol)
FC1CC1([S-])SCBr  S     1398.0